## Proton affinities (calculated, gas phase, 298.15 K, ±0.4 kcal/mol)

### CC(O)=Cc1ccc([N+](=O)[O-])cc1

ion formed: atom, proton affinity (kcal/mol)
CC([OH2+])=Cc1ccc([N+](=O)[O-])cc1: O, 177.0

### CC(O)=Cc1cccs1

CC([OH2+])=Cc1cccs1: O, 184.5

### CC=C(O)CCCO

CC=C(O)CCC[OH2+]: O, 207.9

### CC=C(O)CN

CC=C(O)C[NH3+]: N, 219.9

### CCC(O)=CBr

CCC([OH2+])=CBr: O, 176.5

### CCC=C(C)O

CCC=C(C)[OH2+]: O, 182.1

### CCC=C(O)CN

CCC=C(O)C[NH3+]: N, 220.4

### CCC=C(O)Cc1ccccc1

CCC=C([OH2+])Cc1ccccc1: O, 191.5